# Computed isomers (isolated molecules, 298.15 K)

## C10H10O2S (±0.2 kcal/mol)

{"isomer": "CC(=O)Oc1cccc(/C=C/S)c1", "relative_enthalpy_kcal_per_mol": 0.4}
{"isomer": "CC(=O)Oc1cccc(/C=C\\S)c1", "relative_enthalpy_kcal_per_mol": 0.0}

## C5H7NO5S (±0.2 kcal/mol)

{"isomer": "C[S@](=O)[C@@H]1COC(=O)[C@@H]1[N+](=O)[O-]", "relative_enthalpy_kcal_per_mol": 3.8}
{"isomer": "C[S@](=O)[C@H]1COC(=O)[C@H]1[N+](=O)[O-]", "relative_enthalpy_kcal_per_mol": 3.3}
{"isomer": "C[S@](=O)[C@H]1COC(=O)[C@@H]1[N+](=O)[O-]", "relative_enthalpy_kcal_per_mol": 1.5}
{"isomer": "C[S@](=O)[C@@H]1COC(=O)[C@H]1[N+](=O)[O-]", "relative_enthalpy_kcal_per_mol": 0.0}

## C9H14O3 (±0.2 kcal/mol)

{"isomer": "COC(=O)[C@H]1CCC=C[C@H]1OC", "relative_enthalpy_kcal_per_mol": 1.2}
{"isomer": "COC(=O)[C@H]1CCC=C[C@@H]1OC", "relative_enthalpy_kcal_per_mol": 0.0}

## C13H15ClOS (±0.3 kcal/mol)

{"isomer": "C=C[C@H](S/C=C/CCl)c1ccc(OC)cc1", "relative_enthalpy_kcal_per_mol": 0.2}
{"isomer": "C=C[C@H](S/C=C\\CCl)c1ccc(OC)cc1", "relative_enthalpy_kcal_per_mol": 0.0}

## C6H5N3O2 (±0.2 kcal/mol)

{"isomer": "O=Cc1ccc(/C=N\\O)nn1", "relative_enthalpy_kcal_per_mol": 2.6}
{"isomer": "O=Cc1ccc(/C=N/O)nn1", "relative_enthalpy_kcal_per_mol": 0.0}

## C9H6ClN5OS (±0.7 kcal/mol)

{"isomer": "O=C(Nc1nc(Cl)cs1)[C@H]1Cc2nnncc21", "relative_enthalpy_kcal_per_mol": 33.7}
{"isomer": "Cc1nc(C=O)ccc1/C(Cl)=N/c1nnsn1", "relative_enthalpy_kcal_per_mol": 0.0}